Calculated tautomers (gas phase, 298.15 K, ±3 kJ/mol)

tautomer A: tautomer B; ΔH (A to B) (kJ/mol); ΔG (A to B) (kJ/mol)
C=CCC(O)=Nc1cccc(C(C)C)c1: C=CCC(=O)Nc1cccc(C(C)C)c1; -44; -46
C=CC=C(O)Nc1cccc(C(C)C)c1: C=CCC(=O)Nc1cccc(C(C)C)c1; -81; -83
C=CC=C(O)Nc1cccc(C(F)(F)F)c1: C=CCC(=O)Nc1cccc(C(F)(F)F)c1; -81; -82
C=CCC(O)=Nc1cccc(C(F)(F)F)c1: C=CCC(=O)Nc1cccc(C(F)(F)F)c1; -44; -47
C=CCC(O)=Nc1cccc(C(N)=O)c1: C=CCC(=O)Nc1cccc(C(N)=O)c1; -51; -52
C=CC=C(O)Nc1cccc(C(=N)O)c1: C=CCC(=O)Nc1cccc(C(N)=O)c1; -131; -133
C=CCC(O)=Nc1cccc(C(=N)O)c1: C=CCC(=O)Nc1cccc(C(N)=O)c1; -94; -98
C=CC=C(O)Nc1cccc(C(N)=O)c1: C=CCC(=O)Nc1cccc(C(N)=O)c1; -85; -86
C=CC=C(O)Nc1cccc(C2CC2)c1: C=CCC(=O)Nc1cccc(C2CC2)c1; -85; -84
C=CCC(O)=Nc1cccc(C2CC2)c1: C=CCC(=O)Nc1cccc(C2CC2)c1; -47; -49
C=CC=C(O)Nc1cccc(C=C)c1: C=CCC(=O)Nc1cccc(C=C)c1; -81; -83
C=CCC(O)=Nc1cccc(C=C)c1: C=CCC(=O)Nc1cccc(C=C)c1; -51; -51
C=CC=C(O)Nc1cccc(C=O)c1: C=CCC(=O)Nc1cccc(C=O)c1; -82; -81
C=CCC(O)=Nc1cccc(C=O)c1: C=CCC(=O)Nc1cccc(C=O)c1; -44; -47
C=CCC(O)=Nc1cccc(F)c1: C=CCC(=O)Nc1cccc(F)c1; -46; -47
C=CC=C(O)Nc1cccc(F)c1: C=CCC(=O)Nc1cccc(F)c1; -82; -81
C=CCC(O)=NC1=CC(=O)CC=C1: C=CCC(=O)Nc1cccc(O)c1; -116; -113
C=CCC(=O)NC1=CC=CC(=O)C1: C=CCC(=O)Nc1cccc(O)c1; -69; -66
C=CC=C(O)N=C1CC=CC(=O)C1: C=CCC(=O)Nc1cccc(O)c1; -153; -152
C=CCC(O)=Nc1cccc(O)c1: C=CCC(=O)Nc1cccc(O)c1; -52; -54